# Electron affinities of radicals (computed, isolated molecules, 298.15 K, machine-learned potential, ±0.5 kcal/mol)

radical: anion; electron affinity (kcal/mol)
[NH]CC1CCN(F)CC1: [NH-]CC1CCN(F)CC1; 24.5
O=C1CCCC[C]1O: O=C1CCCC[C-]1O; 29.3
COc1coc(F)c1[NH]: COc1coc(F)c1[NH-]; 30.5
CO[CH]C(=O)NCF: CO[CH-]C(=O)NCF; 32.9
[CH2]C(=O)NCC1CCC1: [CH2-]C(=O)NCC1CCC1; 35.8
C#CCC[C](C#N)SC: C#CCC[C-](C#N)SC; 42.3
O=C1[CH]CCCC1O: O=C1[CH-]CCCC1O; 46.3
[O]C1CCCCC1=O: O=C1CCCCC1[O-]; 54.2
CSCC(O)[CH]C(C)=O: CSCC(O)[CH-]C(C)=O; 54.3
[CH2]C(=O)CC(O)CSC: [CH2-]C(=O)CC(O)CSC; 57.3
CSCC([O])CC(C)=O: CSCC([O-])CC(C)=O; 61.3
CC(=O)[N]CC1CCC1: CC(=O)[N-]CC1CCC1; 61.6
COCC(=O)[N]CF: COCC(=O)[N-]CF; 73.8
[NH]C(=O)C1CCSCN1: [NH-]C(=O)C1CCSCN1; 74.3
[C]#CCCC(C#N)SC: [C-]#CCCC(C#N)SC; 79.6